**Bonds broken and formed, computed (gas phase, 298.15 K, bond dissociation enthalpies in kJ/mol, from a machine-learned potential, ±1.8 kJ/mol)**

CC(=O)OC=N + water, O → peracetic acid, CC(=O)OO + C=N; broken O-C in CC(=O)OC=N 389.5, O-H in water, O 496.4; formed O-O in peracetic acid, CC(=O)OO 191.6, C-H in C=N 401.1; ΔH 885.9 - 592.7 = 293.2 kJ/mol

CC(C)C=N + hydrogen peroxide, OO → CC(C)(O)C=N + water, O; broken C-H in CC(C)C=N 352.5, O-O in hydrogen peroxide, OO 209.5; formed C-O in CC(C)(O)C=N 357.8, H-O in water, O 496.4; ΔH 562.0 - 854.2 = -292.2 kJ/mol

CC=N + water, O → N=CCO + hydrogen, [H][H]; broken C-H in CC=N 381.5, O-H in water, O 496.4; formed C-O in N=CCO 359.5, H-H in hydrogen, [H][H] 435.4; ΔH 877.9 - 794.9 = 83.0 kJ/mol